# Calculated isomers (gas phase, 298.15 K)

## C8H14N4 (±2 kJ/mol)

isomer	relative enthalpy (kJ/mol)
Cc1ncnc(CCN(C)C)n1	0.0
CN(C)c1cnc(N(C)C)cn1	60.6

## C13H14ClNO3 (±3 kJ/mol)

isomer	relative enthalpy (kJ/mol)
C=C[C@@H](NC(C)=O)OC(=O)Cc1ccc(Cl)cc1	0.0
C=C[C@@H](OC(=O)CNC(C)=O)c1ccc(Cl)cc1	12.0
C#Cc1cc(Cl)c(C(C)(C)CNO)cc1C(=O)O	292.1

## C12H20N6O5S (±4 kJ/mol)

isomer	relative enthalpy (kJ/mol)
CC(C)NC(=O)[C@]1(S(=O)(=O)Nc2nnc[nH]2)[C@H](C(N)=O)[C@@H]1CCO	0.0
CN[C@@H]1CCCCO[C@]1(NS(=O)(=O)c1cnc(N)nn1)C(=O)OC	166.0

## C10H17NO (±0.9 kJ/mol)

isomer	relative enthalpy (kJ/mol)
NC[C@@H]1CCC(=O)[C@H](C2CC2)C1	0.0
NC[C@@H]1CCC(=O)[C@@H](C2CC2)C1	3.4